Electron affinities of radicals (computed, isolated molecules, 298.15 K, from a machine-learned potential, ±0.02 eV)

radical,anion,electron affinity (eV)
[C]#CCC(O)CSC,[C-]#CCC(O)CSC,3.316
C#CCC([O])CSC,C#CCC([O-])CSC,2.492
C=C[N]C(C=C)COC,C=C[N-]C(C=C)COC,1.515
CSc1cnccc1[O],CSc1cnccc1[O-],2.976
CC#CC(C)([NH])O,CC#CC(C)([NH-])O,1.611
CC#CC(C)(N)[O],CC#CC(C)(N)[O-],2.284